**Calculated proton affinities (isolated molecules, 298.15 K, ±0.5 kcal/mol)**

NC(=O)c1conn1

| ion formed | atom | proton affinity (kcal/mol) |
| --- | --- | --- |
| NC(=[OH+])c1conn1 | O | 198.2 |
| NC(=O)c1con[nH+]1 | N | 188.1 |
| NC(=O)c1co[nH+]n1 | N | 179.7 |

O=CC1COCOC1

| ion formed | atom | proton affinity (kcal/mol) |
| --- | --- | --- |
| O=CC1COC[OH+]C1 | O | 198.9 |
| [OH+]=CC1COCOC1 | O | 189.1 |

CSC=C=CCC1CC1

| ion formed | atom | proton affinity (kcal/mol) |
| --- | --- | --- |
| C[SH+]C=C=CCC1CC1 | S | 200.2 |

O=C1CC(Cl)C(=O)O1

| ion formed | atom | proton affinity (kcal/mol) |
| --- | --- | --- |
| O=C1CC(Cl)C(=[OH+])O1 | O | 183.7 |
| O=C1OC(=[OH+])CC1Cl | O | 183.4 |

NC(O)C(=O)O

| ion formed | atom | proton affinity (kcal/mol) |
| --- | --- | --- |
| [NH3+]C(O)C(=O)O | N | 206.7 |
| NC(O)C(O)=[OH+] | O | 194.9 |

CC(=O)COC[N+](=O)[O-]

| ion formed | atom | proton affinity (kcal/mol) |
| --- | --- | --- |
| CC(=[OH+])COC[N+](=O)[O-] | O | 200.4 |

CCC1C=C(OC)C1

| ion formed | atom | proton affinity (kcal/mol) |
| --- | --- | --- |
| CCC1C=C([OH+]C)C1 | O | 184.8 |